Computed enthalpies of isomers of C6H10N2O3 (gas phase, 298.15 K, ±2 kJ/mol)

isomer	relative enthalpy (kJ/mol)
CC(=O)NC(=O)CCC(N)=O	0
CO[C@H]1CC(=O)N(C(N)=O)C1	60
CC(=O)N/C=C\C(=O)OCN	88
NN1CC[C@H](C(=O)O)CC1=O	125
CC(=O)CNC(=O)[C@H](N)C=O	132
NC(=O)N1CCO[C@H](C=O)C1	160
CC(=O)CC(=O)O/N=C/CN	306
O=C(C[N+](=O)[O-])NCC1CC1	456
NCCC(=O)/C=C\C[N+](=O)[O-]	472
O=CN(CC1CC1)C[N+](=O)[O-]	481
NCC/C=C/C(=O)C[N+](=O)[O-]	484
O=[N+]([O-])[C@]12CCCN[C@H]1CO2	511